Torsional energies, calculated (isolated molecules, the rest relaxed at each angle, atoms numbered as in the SMILES, hydrogens last, ±0.4 kJ/mol)

**CC(C)(C)[C@@H]1C=CCC1**

| C1-C2-C5-C6 angle (degrees) | torsional energy (kJ/mol) |
| --- | --- |
| 0 | 26.0 |
| 30 | 8.2 |
| 60 | 0.3 |
| 90 | 12.9 |
| 120 | 26.0 |
| 150 | 9.3 |
| 180 | 0.0 |
| 210 | 12.7 |
| 240 | 26.0 |
| 270 | 8.2 |
| 300 | 0.3 |
| 330 | 13.5 |

**Clc1ccc(C=C=Cc2ccco2)cc1**

| C7-C8-C9-C10 angle (degrees) | torsional energy (kJ/mol) |
| --- | --- |
| 0 | 1.4 |
| 30 | 4.2 |
| 60 | 12.6 |
| 90 | 20.4 |
| 120 | 15.8 |
| 150 | 4.6 |
| 180 | 0.0 |
| 210 | 4.6 |
| 240 | 15.8 |
| 270 | 20.4 |
| 300 | 12.6 |
| 330 | 4.2 |

**CC#CCCCBr**

| C4-C5-C6-Br7 angle (degrees) | torsional energy (kJ/mol) |
| --- | --- |
| 0 | 29.2 |
| 30 | 13.7 |
| 60 | 0.0 |
| 90 | 6.3 |
| 120 | 16.2 |
| 150 | 9.0 |
| 180 | 2.3 |
| 210 | 9.0 |
| 240 | 16.2 |
| 270 | 6.3 |
| 300 | 0.0 |
| 330 | 13.7 |

**CC(C)(C)CC=N**

| C2-C5-C6-N7 angle (degrees) | torsional energy (kJ/mol) |
| --- | --- |
| 0 | 11.6 |
| 30 | 14.7 |
| 60 | 10.9 |
| 90 | 1.3 |
| 120 | 0.2 |
| 150 | 3.7 |
| 180 | 6.9 |
| 210 | 3.7 |
| 240 | 0.2 |
| 270 | 1.3 |
| 300 | 10.9 |
| 330 | 14.7 |